## Conformers of O=S(=O)(Nc1ccc(C(F)(F)F)cc1)c1ccc2[nH]nnc2n1 (computed, isolated molecules, atoms numbered as in the SMILES, hydrogens last, machine-learned potential, ±0.004 eV)

conformer  shape                                                                      relative energy (eV)
1          O1-S2-N4-C5 56°; S2-N4-C5-C6 -64°; C7-C8-C9-F10 76°; O1-S2-C15-C16 22°     0.000
2          O1-S2-N4-C5 55°; S2-N4-C5-C6 117°; C7-C8-C9-F10 55°; O1-S2-C15-C16 24°     0.001
3          O1-S2-N4-C5 173°; S2-N4-C5-C6 64°; C7-C8-C9-F10 -157°; O1-S2-C15-C16 111°  0.002